Calculated isomers of C9H14BFN4O3 (gas phase, 298.15 K, ±0.3 kcal/mol):

isomer: ΔH relative to the lowest isomer listed (kcal/mol)
O=C(Nc1c[nH]nn1)[C@H]1CC[C@@H](F)C[C@H]1B(O)O: 0.7
O=C(Nc1c[nH]nn1)[C@H]1CC[C@H](F)C[C@H]1B(O)O: 1.3
O=C(Nc1c[nH]nn1)[C@H]1CC[C@H](F)C[C@@H]1B(O)O: 0.0